Conformers, computed (isolated molecules, atoms numbered as in the SMILES, hydrogens last, from a machine-learned potential, ±0.4 kJ/mol):

O=C(Cc1ccccc1)n1ccnc1:

{"conformer": "1", "shape": "O1-C2-C3-C4 103°; C2-C3-C4-C5 -49°; O1-C2-N10-C11 1°", "relative_energy_kj_per_mol": 0.0}
{"conformer": "2", "shape": "O1-C2-C3-C4 -104°; C2-C3-C4-C5 -131°; O1-C2-N10-C11 178°", "relative_energy_kj_per_mol": 1.6}
{"conformer": "3", "shape": "O1-C2-C3-C4 0°; C2-C3-C4-C5 -89°; O1-C2-N10-C11 0°", "relative_energy_kj_per_mol": 4.5}

CCc1cc(SC)cc(O)n1:

{"conformer": "1", "shape": "C1-C2-C3-C4 110°; C4-C5-S6-C7 -178°; C8-C9-O10-H22 180°", "relative_energy_kj_per_mol": 0.0}
{"conformer": "2", "shape": "C1-C2-C3-C4 109°; C4-C5-S6-C7 -3°; C8-C9-O10-H22 -179°", "relative_energy_kj_per_mol": 2.5}

O=C1OC[C@H](CO)[C@@H]1Cl:

{"conformer": "1", "shape": "C4-C5-C6-O7 64°; C5-C6-O7-H15 -175°", "relative_energy_kj_per_mol": 0.0}
{"conformer": "2", "shape": "C4-C5-C6-O7 177°; C5-C6-O7-H15 172°", "relative_energy_kj_per_mol": 0.2}
{"conformer": "3", "shape": "C4-C5-C6-O7 63°; C5-C6-O7-H15 177°", "relative_energy_kj_per_mol": 1.2}
{"conformer": "4", "shape": "C4-C5-C6-O7 60°; C5-C6-O7-H15 74°", "relative_energy_kj_per_mol": 3.4}
{"conformer": "5", "shape": "C4-C5-C6-O7 166°; C5-C6-O7-H15 69°", "relative_energy_kj_per_mol": 3.7}

CO/C=C/[C@H](C=O)c1ccc(N)cc1:

{"conformer": "1", "shape": "C1-O2-C3-C4 0°; C3-C4-C5-C6 138°; C4-C5-C6-O7 -1°; C4-C5-C8-C9 -108°; C10-C11-N12-H24 -27°", "relative_energy_kj_per_mol": 0.0}
{"conformer": "2", "shape": "C1-O2-C3-C4 0°; C3-C4-C5-C6 -124°; C4-C5-C6-O7 -10°; C4-C5-C8-C9 -108°; C10-C11-N12-H24 27°", "relative_energy_kj_per_mol": 1.5}
{"conformer": "3", "shape": "C1-O2-C3-C4 -1°; C3-C4-C5-C6 -126°; C4-C5-C6-O7 -11°; C4-C5-C8-C9 67°; C10-C11-N12-H24 157°", "relative_energy_kj_per_mol": 1.5}
{"conformer": "4", "shape": "C1-O2-C3-C4 -1°; C3-C4-C5-C6 -118°; C4-C5-C6-O7 126°; C4-C5-C8-C9 -6°; C10-C11-N12-H24 157°", "relative_energy_kj_per_mol": 1.8}
{"conformer": "5", "shape": "C1-O2-C3-C4 0°; C3-C4-C5-C6 -110°; C4-C5-C6-O7 121°; C4-C5-C8-C9 -128°; C10-C11-N12-H24 -156°", "relative_energy_kj_per_mol": 4.4}

O=C(C/C=C/c1cccc(OCn2ccnc2)c1)c1nncs1:

{"conformer": "1", "shape": "O1-C2-C3-C4 -111°; C2-C3-C4-C5 104°; C4-C5-C6-C7 -170°; C9-C10-O11-C12 -93°; C10-O11-C12-N13 -61°", "relative_energy_kj_per_mol": 0.0}
{"conformer": "2", "shape": "O1-C2-C3-C4 -6°; C2-C3-C4-C5 -128°; C4-C5-C6-C7 152°; C9-C10-O11-C12 -104°; C10-O11-C12-N13 -67°", "relative_energy_kj_per_mol": 4.2}
{"conformer": "3", "shape": "O1-C2-C3-C4 -15°; C2-C3-C4-C5 -127°; C4-C5-C6-C7 158°; C9-C10-O11-C12 178°; C10-O11-C12-N13 -72°", "relative_energy_kj_per_mol": 12.3}
{"conformer": "4", "shape": "O1-C2-C3-C4 12°; C2-C3-C4-C5 132°; C4-C5-C6-C7 14°; C9-C10-O11-C12 -1°; C10-O11-C12-N13 -180°", "relative_energy_kj_per_mol": 14.8}
{"conformer": "5", "shape": "O1-C2-C3-C4 -5°; C2-C3-C4-C5 -129°; C4-C5-C6-C7 167°; C9-C10-O11-C12 1°; C10-O11-C12-N13 179°", "relative_energy_kj_per_mol": 15.5}

O=C(C/C=C\c1cccc(OCn2ccnc2)c1)c1nncs1:

{"conformer": "1", "shape": "O1-C2-C3-C4 20°; C2-C3-C4-C5 -125°; C4-C5-C6-C7 140°; C9-C10-O11-C12 -81°; C10-O11-C12-N13 -71°", "relative_energy_kj_per_mol": 0.0}
{"conformer": "2", "shape": "O1-C2-C3-C4 -53°; C2-C3-C4-C5 -66°; C4-C5-C6-C7 95°; C9-C10-O11-C12 -108°; C10-O11-C12-N13 -74°", "relative_energy_kj_per_mol": 2.3}
{"conformer": "3", "shape": "O1-C2-C3-C4 81°; C2-C3-C4-C5 132°; C4-C5-C6-C7 140°; C9-C10-O11-C12 -176°; C10-O11-C12-N13 178°", "relative_energy_kj_per_mol": 4.5}
{"conformer": "4", "shape": "O1-C2-C3-C4 -84°; C2-C3-C4-C5 -132°; C4-C5-C6-C7 -143°; C9-C10-O11-C12 157°; C10-O11-C12-N13 -67°", "relative_energy_kj_per_mol": 4.6}
{"conformer": "5", "shape": "O1-C2-C3-C4 -81°; C2-C3-C4-C5 -136°; C4-C5-C6-C7 -131°; C9-C10-O11-C12 -160°; C10-O11-C12-N13 67°", "relative_energy_kj_per_mol": 5.0}